A distorted molecule: calculated positions (Å), relaxed positions (Å), forces (kcal/mol/Å, ±0.2) and work on the way back, half of force times distance (kcal/mol); atoms in the order of the SMILES, hydrogens last

**C=C[C@@H](OC/C=C\CF)C(=C)C**

27
positions, relaxed positions, forces, work
C 3.176 -0.158 -1.250 3.215 -0.157 -1.228 23.4 48.1 11.1 0.6
C 2.320 0.688 -0.661 2.334 0.649 -0.642 -11.3 -59.3 -8.9 1.0
C 0.921 0.274 -0.238 0.932 0.268 -0.272 21.0 -11.3 -40.8 0.8
O 0.684 -1.087 -0.690 0.699 -1.068 -0.696 24.3 18.4 12.9 0.3
C -0.655 -1.458 -0.597 -0.665 -1.448 -0.600 -23.1 -9.1 16.1 0.0
C -1.453 -0.770 -1.645 -1.485 -0.778 -1.661 -57.6 27.5 -3.1 0.8
C -2.556 0.050 -1.475 -2.514 0.053 -1.480 62.7 -42.5 4.9 1.2
C -3.086 0.466 -0.155 -3.080 0.488 -0.172 -3.4 4.7 -14.9 0.2
F -3.079 1.846 -0.120 -3.086 1.883 -0.130 -4.9 19.2 0.5 0.4
C 0.760 0.437 1.207 0.711 0.419 1.219 -39.2 24.1 44.5 1.0
C -0.098 1.388 1.660 -0.107 1.365 1.687 28.4 -39.4 41.8 0.9
C 1.474 -0.491 2.136 1.463 -0.526 2.106 -0.9 -33.0 -37.6 1.1
H 4.193 0.192 -1.455 4.210 0.192 -1.461 -8.9 -2.0 0.0 -0.1
H 2.981 -1.151 -1.496 2.954 -1.172 -1.486 -15.1 -30.4 -7.0 0.5
H 2.620 1.645 -0.366 2.605 1.666 -0.383 7.7 31.8 6.1 0.2
H 0.230 0.922 -0.769 0.240 0.946 -0.787 -7.4 4.7 0.6 0.0
H -1.096 -1.273 0.408 -1.049 -1.246 0.403 10.3 0.3 -9.0 0.3
H -0.692 -2.551 -0.737 -0.673 -2.527 -0.752 2.0 8.8 -2.3 0.1
H -1.181 -0.996 -2.663 -1.169 -0.991 -2.675 5.2 0.4 -4.5 0.1
H -3.016 0.453 -2.354 -3.003 0.479 -2.349 -7.5 4.6 -5.3 0.0
H -4.111 0.142 -0.058 -4.115 0.165 -0.059 -8.9 -2.2 6.3 0.0
H -2.496 0.171 0.685 -2.498 0.141 0.677 6.7 -13.3 8.1 0.2
H -0.639 1.998 1.010 -0.652 2.020 1.019 -18.1 20.9 -20.9 0.3
H -0.273 1.485 2.760 -0.246 1.509 2.750 5.2 2.5 -25.6 0.2
H 1.158 -1.541 1.847 1.191 -1.559 1.881 10.7 23.1 10.8 0.2
H 2.541 -0.425 1.909 2.537 -0.441 1.936 0.7 -3.4 7.5 0.1
H 1.271 -0.340 3.178 1.253 -0.326 3.154 -2.3 6.8 8.8 0.0

Sum of the work: 10.5 kcal/mol. Energy above the relaxed shape: 10.5 kcal/mol